## Calculated conformers (isolated molecules, atoms numbered as in the SMILES, hydrogens last, ±0.4 kJ/mol)

### O=C(NCl)N[N+](=O)[O-]

conformer: shape, energy above the lowest (kJ/mol)
1: O1-C2-N3-Cl4 14°; O1-C2-N5-N6 -157°; C2-N5-N6-O7 -21°; hydrogen bond N3-H···O7 1.92 Å, 0.00
2: O1-C2-N3-Cl4 -155°; O1-C2-N5-N6 -12°; C2-N5-N6-O7 -146°, 21.22
3: O1-C2-N3-Cl4 147°; O1-C2-N5-N6 129°; C2-N5-N6-O7 -160°, 22.79
4: O1-C2-N3-Cl4 8°; O1-C2-N5-N6 -7°; C2-N5-N6-O7 136°, 25.94

### O=C(NF)NB(O)O

1: O1-C2-N3-F4 -159°; O1-C2-N5-B6 0°; C2-N5-B6-O7 180°; N5-B6-O7-H11 -180°; N5-B6-O8-H12 0°; hydrogen bond O8-H···O1 1.92 Å, 0.00
2: O1-C2-N3-F4 1°; O1-C2-N5-B6 154°; C2-N5-B6-O7 4°; N5-B6-O7-H11 -5°; N5-B6-O8-H12 178°, 35.74
3: O1-C2-N3-F4 -23°; O1-C2-N5-B6 168°; C2-N5-B6-O7 -179°; N5-B6-O7-H11 178°; N5-B6-O8-H12 179°; hydrogen bond N3-H···O8 2.03 Å, 43.96
4: O1-C2-N3-F4 142°; O1-C2-N5-B6 152°; C2-N5-B6-O7 179°; N5-B6-O7-H11 174°; N5-B6-O8-H12 177°, 54.21

### O=C(NF)NBr

1: O1-C2-N3-F4 158°; O1-C2-N5-Br6 -14°, 0.00
2: O1-C2-N3-F4 146°; O1-C2-N5-Br6 142°, 12.21
3: O1-C2-N3-F4 -20°; O1-C2-N5-Br6 -156°, 13.23
4: O1-C2-N3-F4 -10°; O1-C2-N5-Br6 -14°, 16.64

### O=C(NF)NC(F)(F)F

1: O1-C2-N3-F4 -159°; O1-C2-N5-C6 0°; C2-N5-C6-F7 -180°, 0.00
2: O1-C2-N3-F4 -13°; O1-C2-N5-C6 -156°; C2-N5-C6-F7 -63°, 16.10
3: O1-C2-N3-F4 -148°; O1-C2-N5-C6 -159°; C2-N5-C6-F7 150°, 16.58

### O=C(NF)NOc1ccccc1

1: O1-C2-N3-F4 -161°; O1-C2-N5-O6 -23°; C2-N5-O6-C7 104°; N5-O6-C7-C8 180°, 0.00
2: O1-C2-N3-F4 -18°; O1-C2-N5-O6 156°; C2-N5-O6-C7 119°; N5-O6-C7-C8 168°, 0.99
3: O1-C2-N3-F4 -146°; O1-C2-N5-O6 -146°; C2-N5-O6-C7 -126°; N5-O6-C7-C8 -177°, 6.01
4: O1-C2-N3-F4 12°; O1-C2-N5-O6 19°; C2-N5-O6-C7 -103°; N5-O6-C7-C8 4°, 17.22
5: O1-C2-N3-F4 -13°; O1-C2-N5-O6 -20°; C2-N5-O6-C7 102°; N5-O6-C7-C8 170°, 17.34

### O=C(NF)N[N+](=O)[O-]

1: O1-C2-N3-F4 -21°; O1-C2-N5-N6 151°; C2-N5-N6-O7 21°; hydrogen bond N3-H···O7 1.97 Å, 0.00
2: O1-C2-N3-F4 158°; O1-C2-N5-N6 1°; C2-N5-N6-O7 -179°, 8.79
3: O1-C2-N3-F4 -146°; O1-C2-N5-N6 -136°; C2-N5-N6-O7 -15°, 17.02
4: O1-C2-N3-F4 -6°; O1-C2-N5-N6 7°; C2-N5-N6-O7 -137°, 21.46